**Enthalpies of homolysis of Clc1nnccc1Oc1nc2ccccc2[nH]1 (calculated, gas phase, 298.15 K, machine-learned potential, ±0.6 kcal/mol)**

bond: radicals formed, enthalpy of homolysis (kcal/mol)
C-H: Clc1nnccc1Oc1nc2[c]cccc2[nH]1 + [H], 114.7
C-H: Clc1nnccc1Oc1nc2ccc[c]c2[nH]1 + [H], 114.0
C-H: Clc1nnccc1Oc1nc2cc[c]cc2[nH]1 + [H], 113.4
C-H: Clc1nnccc1Oc1nc2c[c]ccc2[nH]1 + [H], 113.4
C-H: Clc1nnc[c]c1Oc1nc2ccccc2[nH]1 + [H], 113.0
C-H: Clc1nn[c]cc1Oc1nc2ccccc2[nH]1 + [H], 109.7
N-H: Clc1nnccc1OC1=Nc2ccccc2[N]1 + [H], 96.3
C-O: [O]c1ccnnc1Cl + [c]1nc2ccccc2[nH]1, 92.2
C-Cl: [Cl] + [c]1nnccc1Oc1nc2ccccc2[nH]1, 91.4
C-O: Clc1[c]ccnn1 + [O]c1nc2ccccc2[nH]1, 71.2